## Enthalpies of isomers of C6H10O3S2, calculated (isolated molecules, 298.15 K, ±0.2 kcal/mol)

isomer	ΔH relative to the lowest isomer listed (kcal/mol)
CS[C@H]1COC(=O)[C@@H]1[S@](C)=O	0.0
CS[C@H]1COC(=O)[C@@H]1[S@@](C)=O	0.2
CS[C@H]1COC(=O)[C@H]1[S@@](C)=O	1.5
CS[C@H]1COC(=O)[C@H]1[S@](C)=O	1.9